Relaxed molecules, calculated positions (Å). Atoms in no particular order

16
C6H8O2
O -0.72 0.55 0.27
H 0.94 -0.58 0.76
H -2.55 1.93 1.07
H -0.06 -1.23 -0.55
H 0.56 0.70 -1.99
C 2.31 -0.38 -1.57
C -1.57 -0.05 1.21
C 3.23 -1.09 -1.90
H -2.05 -0.95 0.81
C 0.34 -0.31 -0.11
O -3.53 0.71 2.35
H 4.05 -1.70 -2.21
H -1.03 -0.33 2.12
C 1.18 0.43 -1.13
C -2.64 0.95 1.57
H 1.54 1.36 -0.69

SMILES: C#CCCOCC=O


27
C8H13N3O3
H 1.75 1.09 1.07
H 0.68 4.26 1.15
C -0.91 -0.69 0.25
C -0.80 -2.19 0.54
H -1.87 -1.67 -2.14
H 0.95 -0.57 -2.54
N -0.54 -0.35 -1.11
H -0.58 0.11 2.21
O 2.08 -1.12 2.15
C 0.03 -0.08 1.32
C 0.91 3.47 0.44
H 0.64 3.81 -0.55
N 0.76 1.10 0.95
C 0.08 2.26 0.77
H 1.52 -0.72 -0.88
C -1.62 -0.61 -2.05
C 0.70 -0.97 -1.56
C 0.98 -1.21 1.67
H -1.33 -0.23 -3.02
H 0.71 -3.30 1.53
O -1.48 -3.08 0.10
N 0.33 -2.38 1.33
H 0.63 -2.06 -1.64
H 1.98 3.26 0.47
H -2.51 -0.07 -1.72
H -1.93 -0.35 0.41
O -1.14 2.30 0.86

SMILES: CC(=O)N[C@@H]1C(=O)NC(=O)[C@@H]1N(C)C


31
C12H18O
C -0.78 -1.20 0.26
C 0.46 -1.63 -0.53
H 0.32 2.01 0.91
C -0.47 0.02 1.13
C 2.25 -0.97 -2.16
H -0.71 1.48 -0.42
C -3.72 1.20 2.09
H 2.01 0.35 -3.86
H -1.58 -0.94 -0.43
H 1.66 1.55 -1.13
H -1.26 0.26 4.04
H 0.24 -0.22 -2.12
O -2.75 0.85 1.20
H 3.17 0.93 -2.66
H 2.12 0.46 0.17
H -3.83 1.20 4.26
H 3.61 -0.38 -3.74
C -1.67 0.44 1.91
H -1.14 -2.02 0.88
C -3.28 1.01 3.36
C 1.02 -0.50 -1.39
H 1.99 -1.90 -2.69
H 0.22 -2.49 -1.16
H 1.24 -1.96 0.16
C 2.79 0.04 -3.16
H 0.29 -0.27 1.87
H 3.03 -1.24 -1.44
C 0.08 1.16 0.27
H -4.64 1.55 1.67
C 1.30 0.72 -0.52
C -1.94 0.52 3.24

SMILES: CC[C@H]1CC[C@H](c2ccco2)CC1